## Reaction thermochemistry, computed (gas phase, 298.15 K, ±0.8 kcal/mol)

reaction: type; reaction enthalpy (kcal/mol)
CC(=O)c1cnc(S(C)(=O)=O)cn1 + [H][H] (hydrogen) ⇌ CC(O)c1cnc(S(C)(=O)=O)cn1: hydrogenation of the C=O bond; -15.1
CC(=O)c1cnc(S(C)(=O)=O)cn1 + ClCl (chlorine) ⇌ CS(=O)(=O)c1cnc(C(=O)CCl)cn1 + Cl (hydrogen chloride): chlorination of a saturated carbon; -23.3
CC(=O)c1cnc(S(C)(=O)=O)cn1 + ClCl (chlorine) ⇌ CC(=O)c1cnc(S(C)(=O)=O)c(Cl)n1 + Cl (hydrogen chloride): chlorination of the aromatic ring; -26.0
CC(=O)c1cnc(S(C)(=O)=O)cn1 + C (methane) ⇌ CC=O (acetaldehyde) + Cc1cnc(S(C)(=O)=O)cn1: exchange of groups with methane; 7.0